Electron affinities of radicals, calculated (isolated molecules, 298.15 K, from a machine-learned potential, ±1.9 kJ/mol):

radical: anion; electron affinity (kJ/mol)
C[N]C(=O)C(N)OC: C[N-]C(=O)C(N)OC; 280
CNC(=O)[C](N)OC: CNC(=O)[C-](N)OC; 80
CNC(=O)C([NH])OC: CNC(=O)C([NH-])OC; 166